Enthalpies of isomers, calculated (isolated molecules, 298.15 K)

C12H8ClNO2 (±3 kJ/mol):

{"isomer": "O=[N+]([O-])c1ccc(-c2ccc(Cl)cc2)cc1", "enthalpy_above_the_lowest_of_these_kj_per_mol": 152.1}
{"isomer": "O=[N+]([O-])c1cccc(-c2ccc(Cl)cc2)c1", "enthalpy_above_the_lowest_of_these_kj_per_mol": 152.7}
{"isomer": "C#C[C@@H]1C(=O)NC(=O)[C@H]1c1ccc(Cl)cc1", "enthalpy_above_the_lowest_of_these_kj_per_mol": 0.0}
{"isomer": "O=[N+]([O-])c1ccc(-c2cccc(Cl)c2)cc1", "enthalpy_above_the_lowest_of_these_kj_per_mol": 152.1}

C13H11FO (±1 kJ/mol):

{"isomer": "FCc1cccc(/C=C\\c2ccco2)c1", "enthalpy_above_the_lowest_of_these_kj_per_mol": 16.0}
{"isomer": "FCc1cccc(/C=C/c2ccco2)c1", "enthalpy_above_the_lowest_of_these_kj_per_mol": 0.0}

C11H20ClN3 (±1 kJ/mol):

{"isomer": "Cl[C@@H]1CC[C@]23CCNCN[C@@H]2CC[C@@H]3N1", "enthalpy_above_the_lowest_of_these_kj_per_mol": 7.5}
{"isomer": "Cl[C@@H]1CC[C@@]23CCNCN[C@H]2CC[C@@H]3N1", "enthalpy_above_the_lowest_of_these_kj_per_mol": 68.1}
{"isomer": "Cl[C@@H]1CC[C@@]23CCNCN[C@@H]2CC[C@@H]3N1", "enthalpy_above_the_lowest_of_these_kj_per_mol": 27.9}
{"isomer": "Cl[C@@H]1CC[C@@]23CCNCN[C@@H]2CC[C@H]3N1", "enthalpy_above_the_lowest_of_these_kj_per_mol": 0.0}

C7H4FN (±1.7 kJ/mol):

{"isomer": "C#Cc1cccc(F)n1", "enthalpy_above_the_lowest_of_these_kj_per_mol": 140.8}
{"isomer": "C#Cc1ncccc1F", "enthalpy_above_the_lowest_of_these_kj_per_mol": 171.7}
{"isomer": "N#Cc1cccc(F)c1", "enthalpy_above_the_lowest_of_these_kj_per_mol": 0.0}

C14H14N2O4 (±4 kJ/mol):

{"isomer": "COc1cn(/C=C/c2ccoc2OC)c(OC)c1C#N", "enthalpy_above_the_lowest_of_these_kj_per_mol": 374.6}
{"isomer": "C#Cc1ccc2c(c1)C[C@@](NC(=O)CCO)([N+](=O)[O-])C2", "enthalpy_above_the_lowest_of_these_kj_per_mol": 410.3}
{"isomer": "COC(=O)c1c(C(N)=O)c(OC)c(N)c2ccccc12", "enthalpy_above_the_lowest_of_these_kj_per_mol": 0.0}

C11H14N8O2S (±4 kJ/mol):

{"isomer": "CC(C)(C)c1c(/N=N/c2cnccn2)nnnc1S(N)(=O)=O", "enthalpy_above_the_lowest_of_these_kj_per_mol": 250.1}
{"isomer": "O=C(Nc1nnn[nH]1)c1nnsc1CCC(=O)[C@@H]1CCNC1", "enthalpy_above_the_lowest_of_these_kj_per_mol": 0.0}

C7H15ClOS (±0.8 kJ/mol):

{"isomer": "C[S@@](=O)[C@H](Cl)CC(C)(C)C", "enthalpy_above_the_lowest_of_these_kj_per_mol": 0.0}
{"isomer": "C[S@@](=O)[C@@H](Cl)CC(C)(C)C", "enthalpy_above_the_lowest_of_these_kj_per_mol": 0.3}

C5H8O3 (±1.5 kJ/mol):

{"isomer": "O=COCC[C@@H]1CO1", "enthalpy_above_the_lowest_of_these_kj_per_mol": 158.7}
{"isomer": "CC(=O)C[C@@H]1COO1", "enthalpy_above_the_lowest_of_these_kj_per_mol": 390.2}
{"isomer": "C=C(C)[C@@H]1OCOO1", "enthalpy_above_the_lowest_of_these_kj_per_mol": 384.6}
{"isomer": "O=C(O)/C=C/CCO", "enthalpy_above_the_lowest_of_these_kj_per_mol": 47.4}
{"isomer": "CO/C=C/CC(=O)O", "enthalpy_above_the_lowest_of_these_kj_per_mol": 82.6}
{"isomer": "COC(=O)[C@@H](C)C=O", "enthalpy_above_the_lowest_of_these_kj_per_mol": 49.9}
{"isomer": "O=CCCCC(=O)O", "enthalpy_above_the_lowest_of_these_kj_per_mol": 0.0}
{"isomer": "C=C(O)CC(=O)OC", "enthalpy_above_the_lowest_of_these_kj_per_mol": 65.1}
{"isomer": "C1OOCC1[C@@H]1CO1", "enthalpy_above_the_lowest_of_these_kj_per_mol": 444.8}
{"isomer": "O=C(O)C[C@@H]1CCO1", "enthalpy_above_the_lowest_of_these_kj_per_mol": 90.9}
{"isomer": "C=CCOC(=O)CO", "enthalpy_above_the_lowest_of_these_kj_per_mol": 99.0}
{"isomer": "O=CCCC(=O)CO", "enthalpy_above_the_lowest_of_these_kj_per_mol": 77.9}